Heats of reaction (computed, gas phase, 298.15 K, ±0.6 kcal/mol):

| reaction | type | heat of reaction (kcal/mol) | Gibbs energy of reaction (kcal/mol) |
| --- | --- | --- | --- |
| C[Si](C)(C)C1CN1C#N + chlorine, ClCl ⇌ C[Si](C)(CCl)C1CN1C#N + hydrogen chloride, Cl | chlorination of a saturated carbon | -25.4 | -24.6 |